Calculated deprotonation enthalpies (gas phase, 298.15 K, ±2 kJ/mol)

**NC(=O)c1cccnc1Br**

| ion formed | atom | deprotonation enthalpy (kJ/mol) |
| --- | --- | --- |
| [NH-]C(=O)c1cccnc1Br | N | 1464 |

**NC(=O)c1cccnc1C1CO1**

| ion formed | atom | deprotonation enthalpy (kJ/mol) |
| --- | --- | --- |
| [NH-]C(=O)c1cccnc1C1CO1 | N | 1462 |

**NC(=O)c1cccnc1C=O**

| ion formed | atom | deprotonation enthalpy (kJ/mol) |
| --- | --- | --- |
| [NH-]C(=O)c1cccnc1C=O | N | 1451 |

**NC(=O)c1cccnc1Cl**

| ion formed | atom | deprotonation enthalpy (kJ/mol) |
| --- | --- | --- |
| [NH-]C(=O)c1cccnc1Cl | N | 1468 |

**NC(=O)c1cccnc1F**

| ion formed | atom | deprotonation enthalpy (kJ/mol) |
| --- | --- | --- |
| [NH-]C(=O)c1cccnc1F | N | 1479 |

**NC(=O)c1cccnc1OO**

| ion formed | atom | deprotonation enthalpy (kJ/mol) |
| --- | --- | --- |
| [NH-]C(=O)c1cccnc1OO | N | 1438 |
| NC(=O)c1cccnc1O[O-] | O | 1472 |

**NC(=O)c1cccnc1O[N+](=O)[O-]**

| ion formed | atom | deprotonation enthalpy (kJ/mol) |
| --- | --- | --- |
| [NH-]C(=O)c1cccnc1O[N+](=O)[O-] | N | 1444 |

**NC(=O)c1cccnc1[N+](=O)[O-]**

| ion formed | atom | deprotonation enthalpy (kJ/mol) |
| --- | --- | --- |
| [NH-]C(=O)c1cccnc1[N+](=O)[O-] | N | 1436 |